Calculated proton affinities (isolated molecules, 298.15 K, ±0.02 eV)

C=CCCOC(=S)CCCO

ion formed: atom, proton affinity (eV)
- C=CCCOC(=[SH+])CCCO: S, 9.122
- C=CCCOC(=S)CCC[OH2+]: O, 8.889

C=CCCOC(=S)CNC(C)=O

- C=CCCOC(=S)CNC(C)=[OH+]: O, 9.435